Bond lengths and angles, computed (isolated molecules, atoms numbered as in the SMILES, hydrogens last)

C[S@](=O)[C@@H](Cl)C[Si](C)(C)C

bond	length (Å)
C1-S2	1.794
S2=O3	1.483
S2-C4	1.841
C4-Cl5	1.782
C4-C6	1.510
C6-Si7	1.889
Si7-C8	1.867
Si7-C9	1.865
Si7-C10	1.866

angle	value (degrees)
C1-S2-O3	106.3
C1-S2-C4	98.5
O3-S2-C4	104.4
S2-C4-Cl5	107.7
S2-C4-C6	114.1
Cl5-C4-C6	113.4
C4-C6-Si7	115.9
C6-Si7-C8	108.2
C6-Si7-C9	111.7
C6-Si7-C10	106.8
C8-Si7-C9	110.0
C8-Si7-C10	110.3
C9-Si7-C10	109.8

O=CN(CCF)Cc1ccco1

bond	length (Å)
O1=C2	1.216
C2-N3	1.355
N3-C4	1.451
C4-C5	1.508
C5-F6	1.392
N3-C7	1.445
C7-C8	1.493
C8:C9	1.356
C9:C10	1.435
C10:C11	1.353
C11:O12	1.363
O12:C8	1.360

angle	value (degrees)
O1-C2-N3	124.3
C2-N3-C4	118.8
C2-N3-C7	121.6
C4-N3-C7	119.6
N3-C4-C5	111.9
C4-C5-F6	109.3
N3-C7-C8	111.4
C7-C8-C9	133.1
C7-C8-O12	116.3
C9-C8-O12	110.5
C8-C9-C10	106.0
C9-C10-C11	106.1
C10-C11-O12	110.5
C11-O12-C8	106.7

CCN1CCO[C@H](SC)C1

bond	length (Å)
C1-C2	1.518
C2-N3	1.456
N3-C4	1.456
C4-C5	1.513
C5-O6	1.423
O6-C7	1.410
C7-S8	1.819
S8-C9	1.802
C7-C10	1.520
C10-N3	1.453

angle	value (degrees)
C1-C2-N3	112.9
C2-N3-C4	110.8
C2-N3-C10	111.8
C4-N3-C10	108.5
N3-C4-C5	109.7
C4-C5-O6	111.1
C5-O6-C7	112.0
O6-C7-S8	113.2
O6-C7-C10	111.4
S8-C7-C10	109.9
C7-S8-C9	97.2
C7-C10-N3	110.5

O=C(N[C@H]1CCCNCC1)[C@@H]1CCCS1

bond	length (Å)
O1=C2	1.223
C2-N3	1.346
N3-C4	1.454
C4-C5	1.531
C5-C6	1.528
C6-C7	1.527
C7-N8	1.459
N8-C9	1.459
C9-C10	1.524
C2-C11	1.522
C11-C12	1.534
C12-C13	1.520
C13-C14	1.522
C14-S15	1.824
C10-C4	1.523
S15-C11	1.829

angle	value (degrees)
O1-C2-N3	123.7
O1-C2-C11	119.0
N3-C2-C11	117.3
C2-N3-C4	121.9
N3-C4-C5	110.6
N3-C4-C10	108.0
C5-C4-C10	115.3
C4-C5-C6	112.1
C5-C6-C7	114.8
C6-C7-N8	112.5
C7-N8-C9	115.5
N8-C9-C10	111.1
C9-C10-C4	115.1
C2-C11-C12	109.7

C[Si](C)(C)c1nccc(-c2ccc(C#N)cc2)n1

bond	length (Å)
C1-Si2	1.861
Si2-C3	1.865
Si2-C4	1.862
Si2-C5	1.897
C5:N6	1.347
N6:C7	1.332
C7:C8	1.386
C8:C9	1.392
C9-C10	1.480
C10:C11	1.397
C11:C12	1.385
C12:C13	1.397
C13-C14	1.434
C14#N15	1.158
C13:C16	1.395
C16:C17	1.386
C9:N18	1.340
N18:C5	1.342
C17:C10	1.396

angle	value (degrees)
C1-Si2-C3	111.3
C1-Si2-C4	111.8
C1-Si2-C5	108.4
C3-Si2-C4	110.5
C3-Si2-C5	107.0
C4-Si2-C5	107.7
Si2-C5-N6	116.4
Si2-C5-N18	118.8
N6-C5-N18	124.9
C5-N6-C7	116.5
N6-C7-C8	122.7
C7-C8-C9	117.1
C8-C9-C10	122.5
C8-C9-N18	120.8

CSC[C@H](O)OC(C)=O

bond	length (Å)
C1-S2	1.802
S2-C3	1.800
C3-C4	1.508
C4-O5	1.383
C4-O6	1.449
O6-C7	1.342
C7-C8	1.497
C7=O9	1.209

angle	value (degrees)
C1-S2-C3	100.9
S2-C3-C4	113.7
C3-C4-O5	109.9
C3-C4-O6	105.6
O5-C4-O6	110.8
C4-O6-C7	114.4
O6-C7-C8	111.7
O6-C7-O9	123.1
C8-C7-O9	125.2